Calculated geometry and vibrations of CC(=O)C(=S)C[C@H]1CO1, C6H8O2S (isolated molecules, Å, at the energy minimum):

17
C6H8O2S
H 1.0696 -1.8622 0.0300
H -1.4184 -2.0879 2.7715
C -0.5571 -1.9586 2.1296
C 0.2518 -1.1825 -0.1964
H 0.5924 2.9908 -0.5668
H -0.3653 -1.5948 -0.9965
C -0.6142 -1.0036 1.0265
H 1.0477 2.5560 -2.1960
C 0.8217 0.1341 -0.6416
C -0.1868 1.1118 -1.2156
H -1.5251 -0.4363 0.8804
S 2.3920 0.5113 -0.5195
O -1.3096 0.7089 -1.4448
O 0.0857 -0.6846 2.2299
H 0.1177 -2.8025 2.0578
H -0.6296 3.0717 -1.8663
C 0.2274 2.5285 -1.4822

Frequencies (harmonic, cm-1): 28, 60, 64, 126, 140, 240, 320, 327, 376, 441, 475, 514, 630, 707, 791, 868, 903, 957, 979, 1034, 1036, 1103, 1140, 1164, 1183, 1215, 1269, 1285, 1299, 1331, 1401, 1442, 1456, 1466, 1475, 1533, 1734, 3060, 3063, 3113, 3131, 3137, 3161, 3172, 3209
Zero-point energy: 82.3 kcal/mol
Entropy at 298.15 K (vibrations below 60 cm^-1 counted as 60): 415.2 J/(mol K)
Rotational constants (GHz): 2.003, 0.995, 0.770